**Geometry (computed, gas phase, Å, at the energy minimum)**

**Fc1ccc(C2CCC2)cc1, C10H11F**

Rotational constants (GHz): 3.584, 0.545, 0.510

22
C10H11F
C -1.0484 0.1367 -0.9626
H 1.6370 -0.2412 1.1000
C 1.2616 -0.2722 -1.4417
C -0.0910 0.1388 3.0022
C 0.9921 -0.2809 -2.8067
C -1.3413 0.1327 -2.3205
H 0.8681 1.9399 1.9930
C -0.3099 -0.0770 -3.2185
H -1.2543 -1.0780 1.6081
C 0.5692 -0.0605 0.9632
H 0.8114 0.0059 3.5970
H -2.3455 0.2871 -2.6864
H 0.1892 -1.9548 2.1536
H -0.7938 1.5610 1.4981
H 1.7694 -0.4396 -3.5392
C 0.2543 -0.0652 -0.5001
F -0.5864 -0.0824 -4.5346
H -0.9334 0.3134 3.6666
C 0.1469 1.1382 1.8504
H -1.8519 0.2987 -0.2560
C -0.2208 -0.9709 1.9373
H 2.2774 -0.4297 -1.1033

**N#C[C@](N)(Cl)C[SiH3], C3H7ClN2Si**

Rotational constants (GHz): 2.441, 1.226, 1.012

14
C3H7ClN2Si
C -0.6038 -0.4594 0.6457
C 0.7706 0.1875 0.5866
H 1.5152 -0.0716 -2.0662
N -0.7986 -1.3441 -0.4488
C -1.6718 0.5530 0.6412
H 0.8512 0.9271 1.3818
H 1.5119 -0.5858 0.7985
H 2.3179 1.8636 -0.8974
H 0.0027 1.7471 -1.5702
H -0.0771 -2.0521 -0.4675
N -2.4988 1.3602 0.6237
Cl -0.7742 -1.3047 2.2809
Si 1.1583 0.9720 -1.0901
H -1.7034 -1.7928 -0.4182

**CN(C)c1sc(S[C@H]2C[C@H](C(F)(F)F)[C@H]([N+](=O)[O-])C2)nc1NO, C11H15F3N4O3S2**

Rotational constants (GHz): 0.443, 0.099, 0.098

38
C11H15F3N4O3S2
H -5.2518 -1.9310 -1.0322
C 3.5166 1.6646 2.3677
N -4.3700 -0.0033 -1.2508
F 4.0481 2.3755 1.3709
C -0.9297 -1.0387 0.0433
C -5.0691 -1.1622 -1.7946
C -3.0531 -0.2832 -0.8685
H -6.1055 0.9615 -0.6093
H 4.6256 -1.0593 2.1105
N 4.8538 -0.0623 0.3168
H 2.5155 -0.1168 2.7905
C 1.8765 0.4626 0.8180
C -1.9352 0.3569 -1.3103
N -1.9570 1.4639 -2.1696
O 5.9923 0.2019 0.6607
H 0.9310 0.8252 1.2091
H 3.5313 -2.2403 -0.1032
F 4.4704 1.4850 3.2878
O -1.1656 1.1894 -3.3352
H 2.8007 -2.4544 1.4829
O 4.3849 0.1286 -0.7960
C -5.1453 0.6515 -0.2007
H 1.6891 -0.9405 -0.8323
C 3.9506 -0.6738 1.3546
H -4.4770 -1.5969 -2.5955
F 2.5581 2.4133 2.9248
S -2.5766 -1.4958 0.3169
H -5.3267 -0.0135 0.6536
C 3.0420 -1.7182 0.7140
C 1.7735 -0.9638 0.2488
H -0.4195 1.7828 -3.2242
N -0.7348 -0.0669 -0.7969
H -2.9043 1.5663 -2.5180
H -6.0283 -0.8410 -2.1966
H 2.2032 1.1406 0.0323
C 2.9474 0.3485 1.9010
H -4.6093 1.5302 0.1488
S 0.3480 -1.8863 0.8808

**CN(C)c1sc(S[C@H]2C[C@H]([N+](=O)[O-])[C@@H](C(F)(F)F)C2)nc1NO, C11H15F3N4O3S2**

Rotational constants (GHz): 0.360, 0.139, 0.129

38
C11H15F3N4O3S2
H 0.8612 0.0649 2.1529
C -0.9690 0.8044 -0.9051
N -0.5337 -0.1180 0.0105
H 1.7289 -0.7616 -0.2687
H 1.4533 0.3357 -2.4254
C -1.5020 -0.4661 0.8026
H -3.7940 0.6401 -2.8532
F 4.5727 -0.0982 0.8936
H -2.3599 3.7488 -0.4835
H 3.2044 -1.8940 2.1420
C -2.2751 1.1800 -0.8174
H 0.2319 -2.5946 -0.1257
C -3.2542 3.3516 -0.9568
C 1.3004 -0.8825 2.4583
C 3.4652 0.1269 1.6094
H -4.4562 2.2711 -3.0481
C 2.6024 -1.1061 1.6867
C -4.0874 1.5445 -2.3266
H -4.9012 1.3011 -1.6310
C 0.9742 -2.5617 0.6650
N -0.0443 1.3397 -1.8125
H -4.0259 3.2094 -0.1891
O 3.3480 -1.8153 -1.6148
S -1.3698 -1.6806 2.0511
N -2.9270 2.1037 -1.6413
C 2.0995 -1.5845 0.3290
H -0.5571 1.9162 -2.4719
O 0.5095 0.2708 -2.5973
H -3.6191 4.0724 -1.6863
N 3.1717 -2.2402 -0.4831
F 2.8269 1.1536 1.0383
O 3.7882 -3.1615 0.0289
S -3.0145 0.3345 0.5428
C 0.4033 -2.0502 2.0119
H 1.4485 -0.8672 3.5348
H 0.4570 -2.8531 2.7474
F 3.8475 0.5229 2.8287
H 1.3958 -3.5565 0.8037

**CN(C)c1sc(S[C@@H]2C[C@H](C(F)(F)F)[C@H]([N+](=O)[O-])C2)nc1NO, C11H15F3N4O3S2**

Rotational constants (GHz): 0.536, 0.091, 0.089

38
C11H15F3N4O3S2
S -0.3559 0.4758 -1.8421
C 0.9456 -1.7013 -0.5942
H -4.0090 1.1098 2.8303
H 1.7343 0.3077 -0.7719
H -4.5865 2.6370 3.5168
N -0.1143 0.8625 0.8231
O 0.0704 0.0627 3.5763
H 1.0268 -0.0027 3.6171
C 1.1606 -0.3868 -1.3816
O -0.0978 -2.9769 -2.8103
N -2.7213 2.7364 2.5901
F 4.3406 -1.9746 -3.8784
C -4.0694 2.1835 2.6732
S -2.2512 1.9983 -0.0819
H 2.1916 -3.5317 -0.7160
H -4.6527 2.3753 1.7632
H 1.2692 -1.0232 -3.4620
N 0.7798 -3.5873 -2.2186
H -0.1073 -1.9555 -0.5075
H -1.7245 4.5632 2.3966
H 3.5107 -1.6950 -1.5114
O 0.9713 -4.7899 -2.2798
C -0.7464 1.4407 1.8956
F 4.0276 -3.8387 -2.8403
C 3.4102 -2.7492 -3.3063
H -0.7803 1.8123 3.8215
N -0.1244 1.4220 3.1525
C 1.7145 -2.7900 -1.3463
H 2.5967 0.0438 -2.9800
C -0.8016 1.0690 -0.2621
H -3.2651 4.6335 3.2682
F 2.5722 -3.1387 -4.2680
H -3.2546 4.4873 1.4992
C 1.9431 -0.7583 -2.6480
C -2.7440 4.1867 2.4234
H 1.3438 -1.5982 0.4125
C -1.9184 2.0865 1.6448
C 2.7158 -1.9959 -2.1980

**OB(O)[C@H]1CC[C@H]1Cl, C4H8BClO2**

Rotational constants (GHz): 2.349, 1.398, 0.967

16
C4H8BClO2
C 1.2664 0.5462 -0.1668
H -0.4566 1.6049 -0.9330
H 0.7837 1.3896 -2.1928
Cl 1.6469 1.7681 1.0955
C 0.3347 0.9552 -1.3040
H -1.1849 -0.7077 -1.5142
O -0.8913 0.3612 2.2153
H 0.4688 -1.1166 -2.0155
H 0.9014 -1.5755 0.3709
C -0.1313 -0.5191 -1.3326
O -1.8492 -1.4120 1.0346
B -0.8250 -0.5252 1.1885
H -2.5148 -1.2995 1.7167
C 0.3582 -0.6560 0.1445
H 2.2347 0.2219 -0.5365
H -0.1418 0.9644 2.2294